Computed conformers (isolated molecules, atoms numbered as in the SMILES, hydrogens last, ±0.4 kJ/mol)

C#C[C@@H]1CN[C@@]2(S(=O)(=O)Nc3ccccc3NC)CCCC[C@H]2C1

{"conformer": "1", "shape": "N5-C6-S7-O8 165°; C6-S7-N10-C11 70°; S7-N10-C11-C12 64°; C15-C16-N17-C18 -7°; C2 on C3 equatorial; S7 on C6 axial; C19 on C6 equatorial; C22 on C23 axial; N5 on C6 axial; S7 on C6 equatorial; C24 on C23 equatorial; hydrogen bond N17-H···N5 2.18 Å", "delta_e_kj_per_mol": 0.00}
{"conformer": "2", "shape": "N5-C6-S7-O8 -64°; C6-S7-N10-C11 79°; S7-N10-C11-C12 55°; C15-C16-N17-C18 18°; C2 on C3 equatorial; S7 on C6 axial; C19 on C6 equatorial; C22 on C23 axial; N5 on C6 axial; S7 on C6 equatorial; C24 on C23 equatorial", "delta_e_kj_per_mol": 6.21}
{"conformer": "3", "shape": "N5-C6-S7-O8 -48°; C6-S7-N10-C11 88°; S7-N10-C11-C12 40°; C15-C16-N17-C18 -17°; C2 on C3 equatorial; S7 on C6 axial; C19 on C6 equatorial; C22 on C23 axial; N5 on C6 axial; S7 on C6 equatorial; C24 on C23 equatorial", "delta_e_kj_per_mol": 10.03}
{"conformer": "4", "shape": "N5-C6-S7-O8 162°; C6-S7-N10-C11 -89°; S7-N10-C11-C12 -61°; C15-C16-N17-C18 -19°", "delta_e_kj_per_mol": 12.21}
{"conformer": "5", "shape": "N5-C6-S7-O8 170°; C6-S7-N10-C11 -98°; S7-N10-C11-C12 107°; C15-C16-N17-C18 -9°", "delta_e_kj_per_mol": 24.25}

C#C[C@@H]1CN[C@]2(S(=O)(=O)Nc3ccccc3NC)CCCC[C@@H]2C1

{"conformer": "1", "shape": "N5-C6-S7-O8 -162°; C6-S7-N10-C11 88°; S7-N10-C11-C12 61°; C15-C16-N17-C18 19°", "delta_e_kj_per_mol": 0.00}
{"conformer": "2", "shape": "N5-C6-S7-O8 62°; C6-S7-N10-C11 -68°; S7-N10-C11-C12 -65°; C15-C16-N17-C18 6°; hydrogen bond N17-H···N5 2.16 Å", "delta_e_kj_per_mol": 3.73}
{"conformer": "3", "shape": "N5-C6-S7-O8 54°; C6-S7-N10-C11 145°; S7-N10-C11-C12 106°; C15-C16-N17-C18 -6°; hydrogen bond N17-H···O8 2.03 Å", "delta_e_kj_per_mol": 8.13}
{"conformer": "4", "shape": "N5-C6-S7-O8 53°; C6-S7-N10-C11 -89°; S7-N10-C11-C12 -14°; C15-C16-N17-C18 9°", "delta_e_kj_per_mol": 13.42}

CN[C@@H](CO)N(CC=O)c1n[nH]c(C#N)n1

{"conformer": "1", "shape": "C1-N2-C3-C4 171°; N2-C3-C4-O5 -59°; C3-C4-O5-H24 45°; N2-C3-N6-C7 137°; C3-N6-C7-C8 91°; hydrogen bond N2-H···N16 2.26 Å; hydrogen bond O5-H···N2 2.27 Å", "delta_e_kj_per_mol": 0.00}
{"conformer": "2", "shape": "C1-N2-C3-C4 170°; N2-C3-C4-O5 -57°; C3-C4-O5-H24 42°; N2-C3-N6-C7 132°; C3-N6-C7-C8 -106°; hydrogen bond N2-H···N16 2.22 Å; hydrogen bond O5-H···N2 2.24 Å", "delta_e_kj_per_mol": 1.63}
{"conformer": "3", "shape": "C1-N2-C3-C4 171°; N2-C3-C4-O5 -59°; C3-C4-O5-H24 43°; N2-C3-N6-C7 149°; C3-N6-C7-C8 -140°; hydrogen bond N2-H···N16 2.23 Å; hydrogen bond O5-H···N2 2.28 Å", "delta_e_kj_per_mol": 3.64}
{"conformer": "4", "shape": "C1-N2-C3-C4 173°; N2-C3-C4-O5 -56°; C3-C4-O5-H24 39°; N2-C3-N6-C7 -53°; C3-N6-C7-C8 -137°; hydrogen bond O5-H···N2 2.24 Å", "delta_e_kj_per_mol": 7.38}
{"conformer": "5", "shape": "C1-N2-C3-C4 -175°; N2-C3-C4-O5 39°; C3-C4-O5-H24 61°; N2-C3-N6-C7 120°; C3-N6-C7-C8 93°; hydrogen bond O5-H···N11 1.94 Å", "delta_e_kj_per_mol": 7.54}

Cc1cc(C(=O)O[C@@]23CO[C@@H](C#CC#N)[C@@H]2CNCN3)nnn1

{"conformer": "1", "shape": "C3-C4-C5-O6 -7°; C4-C5-O7-C8 177°; C5-O7-C8-C9 64°; O7 on C8 axial; C9 on C8 equatorial; C11 on C16 axial", "delta_e_kj_per_mol": 0.00}
{"conformer": "2", "shape": "C3-C4-C5-O6 22°; C4-C5-O7-C8 170°; C5-O7-C8-C9 -170°; O7 on C8 equatorial; C9 on C8 axial; C11 on C16 equatorial; hydrogen bond N20-H···O6 2.26 Å", "delta_e_kj_per_mol": 4.59}
{"conformer": "3", "shape": "C3-C4-C5-O6 165°; C4-C5-O7-C8 175°; C5-O7-C8-C9 -175°; O7 on C8 equatorial; C9 on C8 axial; C11 on C16 equatorial; hydrogen bond N20-H···O6 2.14 Å", "delta_e_kj_per_mol": 5.29}
{"conformer": "4", "shape": "C3-C4-C5-O6 -175°; C4-C5-O7-C8 178°; C5-O7-C8-C9 64°; O7 on C8 axial; C9 on C8 equatorial; C11 on C16 axial", "delta_e_kj_per_mol": 8.90}
{"conformer": "5", "shape": "C3-C4-C5-O6 -2°; C4-C5-O7-C8 -178°; C5-O7-C8-C9 67°; O7 on C8 equatorial; C9 on C8 axial; C11 on C16 equatorial; hydrogen bond N20-H···O6 2.26 Å", "delta_e_kj_per_mol": 9.57}